## Geometry and vibrations, computed (gas phase, Å, at the energy minimum)

### C=C(C(=O)Oc1cnc(N(C)C)cn1)[C@]1(CO)C[C@H]2CCC[C@H]2S1, C17H23N3O3S

Harmonic vibrations (cm^-1): 9, 18, 28, 36, 51, 59, 75, 78, 97, 127, 135, 150, 155, 166, 192, 212, 225, 248, 255, 279, 322, 344, 357, 381, 394, 411, 415, 436, 442, 450, 458, 490, 520, 534, 555, 581, 591, 624, 637, 653, 690, 720, 764, 776, 783, 817, 835, 846, 874, 876, 884, 898, 912, 920, 944, 956, 968, 982, 988, 1020, 1030, 1030, 1039, 1043, 1083, 1088, 1108, 1131, 1132, 1145, 1155, 1166, 1184, 1189, 1204, 1216, 1223, 1244, 1248, 1257, 1273, 1281, 1298, 1304, 1312, 1326, 1339, 1342, 1345, 1356, 1377, 1378, 1386, 1425, 1428, 1435, 1447, 1477, 1494, 1494, 1496, 1503, 1504, 1512, 1515, 1516, 1525, 1552, 1584, 1634, 1666, 1794, 2998, 3007, 3009, 3043, 3047, 3049, 3057, 3062, 3072, 3092, 3102, 3108, 3110, 3113, 3117, 3143, 3146, 3164, 3171, 3184, 3211, 3264, 3762
Zero-point energy: 1022.2 kJ/mol
Entropy at 298.15 K (vibrations below 60 cm^-1 counted as 60): 678.3 J/(mol K)
Rotational constants (GHz): 0.498, 0.097, 0.091

47
C=C(C(=O)Oc1cnc(N(C)C)cn1)[C@]1(CO)C[C@H]2CCC[C@H]2S1 C17H23N3O3S
H -1.196 -1.222 -1.427
H -1.978 -7.567 -0.622
H -0.377 -6.898 -0.270
O 2.062 -1.248 0.236
H 1.202 6.288 0.026
C -0.705 -4.181 0.809
H -2.805 -4.786 -2.575
C -1.455 -6.725 -0.180
C 0.978 2.992 -0.788
H -0.882 2.840 0.290
N -0.258 -3.009 1.238
H -0.241 5.285 0.200
H -0.766 3.522 -1.965
H 0.267 1.641 3.530
H -0.538 -5.024 1.461
C 1.570 4.125 0.077
H -0.833 3.566 2.760
H 1.539 5.467 -2.276
N -1.881 -5.517 -0.855
C 2.960 0.893 1.801
C 0.737 5.353 -0.282
C -0.445 -1.977 0.439
H 3.599 0.028 1.703
S 1.502 3.586 1.810
C -0.306 1.725 2.600
H -1.354 -5.738 -2.897
C 0.003 2.232 0.103
C -2.237 -5.652 -2.256
O -1.296 2.723 2.697
H -0.328 1.302 -0.359
H 0.678 3.334 -2.942
C -1.068 -2.086 -0.788
C -1.367 -4.318 -0.433
H -0.825 0.786 2.435
C 0.688 1.973 1.448
H -0.180 5.838 -2.219
H -2.845 -6.545 -2.370
C 0.595 5.202 -1.795
H 1.774 2.318 -1.110
H 2.614 4.304 -0.180
C 1.307 -0.481 0.766
C 0.309 3.702 -1.987
N -1.528 -3.254 -1.229
O -0.029 -0.734 0.892
C 1.699 0.835 1.364
H 3.355 1.793 2.247
H -1.715 -6.691 0.876

### C=C(/C(Br)=N/OC(=O)NCN)c1ncc(Sc2ncns2)c(Cl)n1, C11H9BrClN7O2S2

Harmonic vibrations (cm^-1): 8, 11, 22, 28, 34, 36, 48, 57, 86, 97, 112, 138, 148, 163, 182, 191, 197, 229, 236, 251, 270, 326, 344, 379, 387, 420, 445, 446, 476, 484, 495, 501, 521, 536, 571, 606, 629, 664, 678, 686, 711, 720, 736, 739, 771, 773, 829, 853, 874, 875, 898, 925, 970, 980, 981, 1016, 1042, 1058, 1069, 1099, 1142, 1194, 1199, 1212, 1224, 1248, 1284, 1301, 1312, 1376, 1395, 1405, 1418, 1428, 1455, 1493, 1502, 1530, 1550, 1593, 1630, 1670, 1672, 1828, 3087, 3141, 3172, 3181, 3232, 3273, 3514, 3602, 3641
Zero-point energy: 562.0 kJ/mol
Entropy at 298.15 K (vibrations below 60 cm^-1 counted as 60): 694.0 J/(mol K)
Rotational constants (GHz): 0.233, 0.084, 0.066

33
C=C(/C(Br)=N/OC(=O)NCN)c1ncc(Sc2ncns2)c(Cl)n1 C11H9BrClN7O2S2
N -0.877 1.202 2.350
N 1.164 -0.282 2.205
S -2.703 -0.122 -5.253
H -2.702 1.787 3.134
H 3.514 -3.163 -0.186
C -1.549 -0.178 -3.982
N 1.723 0.211 -0.543
Br 3.511 -1.040 3.505
C 2.551 -1.604 0.829
C 1.173 0.617 -1.685
C -2.044 2.080 2.320
H -3.967 -1.391 -2.325
C 2.266 -0.911 2.097
O 0.967 0.301 3.442
C 1.024 -1.610 -2.439
N -1.782 3.490 2.444
H -0.503 0.782 1.517
C 0.786 -0.256 -2.695
N -2.053 -0.666 -2.878
N -3.892 -0.748 -4.293
C -0.183 1.086 3.492
S 0.099 0.368 -4.186
H -2.550 1.885 1.378
H -1.353 3.677 3.341
N 1.563 -2.035 -1.316
H 1.031 1.682 -1.813
H -1.149 3.808 1.723
C -3.364 -0.969 -3.115
Cl 0.605 -2.806 -3.595
O -0.450 1.598 4.546
C 1.889 -1.105 -0.407
H 3.887 -3.026 1.631
C 3.369 -2.661 0.758

### C=C(/C(Br)=N\OC(=O)NCN)c1ncc(Sc2ncns2)c(Cl)n1, C11H9BrClN7O2S2

Harmonic vibrations (cm^-1): 18, 25, 30, 33, 41, 50, 60, 76, 82, 101, 107, 116, 136, 175, 183, 211, 221, 234, 248, 262, 287, 315, 344, 352, 369, 400, 417, 444, 466, 483, 489, 511, 536, 542, 579, 594, 630, 663, 672, 679, 694, 710, 728, 763, 769, 809, 831, 851, 876, 884, 908, 950, 953, 975, 979, 996, 1026, 1056, 1072, 1102, 1139, 1196, 1197, 1219, 1228, 1232, 1282, 1287, 1334, 1372, 1376, 1404, 1416, 1425, 1454, 1492, 1498, 1534, 1558, 1595, 1631, 1668, 1684, 1812, 3091, 3146, 3165, 3186, 3229, 3268, 3507, 3592, 3643
Zero-point energy: 562.1 kJ/mol
Entropy at 298.15 K (vibrations below 60 cm^-1 counted as 60): 689.7 J/(mol K)
Rotational constants (GHz): 0.287, 0.105, 0.090

33
C=C(/C(Br)=N\OC(=O)NCN)c1ncc(Sc2ncns2)c(Cl)n1 C11H9BrClN7O2S2
C 3.439 -1.100 -0.141
Cl 1.899 2.000 -0.721
N -0.224 0.802 -1.597
C -2.339 -0.124 -2.226
N 3.862 -1.837 2.136
S 4.805 -1.487 0.825
H 0.932 2.422 2.235
H -0.595 0.655 3.978
H 1.519 -2.169 -3.172
C 2.613 -1.643 1.787
H 1.238 0.850 2.524
N 2.319 -1.225 0.519
C 1.800 -0.363 -2.050
N 0.842 1.690 2.926
C 1.086 0.717 -1.524
H -0.958 2.361 3.705
S 3.526 -0.599 -1.819
N -1.414 1.115 2.136
O -0.573 -0.988 1.949
H -2.596 -1.517 -3.768
C 1.036 -1.313 -2.719
H -4.153 -0.744 -3.098
N -2.792 0.796 0.018
C -0.861 -0.203 -2.212
C -1.270 -0.087 1.556
C -3.077 -0.835 -3.083
H 1.805 -1.810 2.484
O -1.980 -0.299 0.387
C -2.959 0.792 -1.246
Br -4.129 2.115 -1.889
H -1.968 1.807 1.665
N -0.289 -1.241 -2.818
C -0.543 1.464 3.254

### C=C(C(C)=O)[C@H](CO)n1ncc(NO)c1SC, C10H15N3O3S

Harmonic vibrations (cm^-1): 21, 34, 38, 59, 68, 76, 119, 130, 143, 144, 161, 163, 200, 206, 243, 277, 282, 341, 353, 361, 381, 393, 485, 494, 518, 571, 604, 613, 660, 674, 700, 716, 723, 736, 762, 849, 864, 893, 908, 961, 964, 981, 995, 996, 1031, 1047, 1054, 1063, 1128, 1134, 1145, 1196, 1249, 1284, 1308, 1351, 1358, 1373, 1381, 1397, 1400, 1410, 1426, 1441, 1449, 1461, 1472, 1482, 1488, 1491, 1510, 1526, 1600, 1681, 1732, 3027, 3051, 3052, 3095, 3125, 3132, 3150, 3155, 3156, 3166, 3247, 3272, 3476, 3732, 3829
Zero-point energy: 667.5 kJ/mol
Entropy at 298.15 K (vibrations below 60 cm^-1 counted as 60): 587.4 J/(mol K)
Rotational constants (GHz): 0.689, 0.292, 0.239

32
C=C(C(C)=O)[C@H](CO)n1ncc(NO)c1SC C10H15N3O3S
C 0.762 2.626 -1.165
H -0.779 0.539 -1.712
C -0.711 -2.520 0.802
H 2.810 2.962 -0.611
H -0.836 -5.076 2.222
C 0.310 1.572 -0.213
O -1.260 -4.667 1.464
H 2.371 -0.660 -0.701
H 2.413 -2.359 -0.153
C -0.901 0.788 -0.658
C -1.531 -1.786 1.667
C 0.937 1.353 0.947
N -1.708 -0.544 1.207
H 1.665 4.064 0.149
N -0.223 -3.828 0.943
H 2.918 -1.943 -1.805
O 0.214 2.735 -2.246
O -2.391 2.136 0.761
S 0.562 -1.951 -1.648
C -2.194 1.600 -0.524
H -2.418 1.378 1.358
C -0.387 -1.649 -0.226
C 2.234 -1.696 -0.996
H 1.791 1.944 1.245
C 1.898 3.536 -0.774
H -2.019 -2.106 2.569
H 0.604 0.581 1.627
H -0.011 -4.197 0.021
H -3.026 0.956 -0.822
H -2.134 2.434 -1.218
N -1.015 -0.470 0.064
H 2.058 4.249 -1.576

### C=C(C(C)=O)[C@H](F)Sc1ccccc1C(F)F, C12H11F3OS

Harmonic vibrations (cm^-1): 15, 29, 46, 62, 83, 96, 118, 144, 160, 186, 202, 247, 256, 323, 337, 351, 400, 406, 416, 436, 490, 542, 562, 566, 589, 614, 651, 708, 729, 755, 780, 796, 811, 853, 899, 949, 968, 982, 995, 1012, 1046, 1053, 1057, 1066, 1079, 1122, 1152, 1161, 1180, 1236, 1278, 1303, 1304, 1313, 1377, 1384, 1411, 1414, 1444, 1478, 1481, 1490, 1518, 1621, 1642, 1680, 1736, 3055, 3113, 3133, 3146, 3167, 3169, 3188, 3200, 3210, 3216, 3261
Zero-point energy: 541.0 kJ/mol
Entropy at 298.15 K (vibrations below 60 cm^-1 counted as 60): 547.2 J/(mol K)
Rotational constants (GHz): 0.542, 0.410, 0.308

28
C=C(C(C)=O)[C@H](F)Sc1ccccc1C(F)F C12H11F3OS
H -2.319 1.995 -3.023
H -0.778 1.409 -3.686
C 1.829 -2.134 1.749
C -1.999 -0.324 1.081
C 0.516 1.355 -1.124
C -0.528 -2.316 1.307
S 0.386 1.633 1.629
H 2.576 -0.134 2.002
F 2.510 1.721 0.080
H 2.790 -2.599 1.912
C 1.024 0.242 -1.660
H 1.935 -0.194 -1.277
H 0.791 -3.995 1.470
H -1.718 0.375 -2.608
C 1.714 -0.752 1.799
C -1.433 1.404 -2.815
C 0.706 -2.918 1.501
H 1.060 3.116 -0.034
H -1.409 -2.916 1.130
H 0.538 -0.250 -2.490
H -2.103 0.696 1.435
C 1.164 2.036 0.041
C 0.479 -0.138 1.581
F -2.971 -1.085 1.647
C -0.727 2.005 -1.630
C -0.650 -0.928 1.340
F -2.251 -0.324 -0.265
O -1.133 3.017 -1.092